Bond lengths and angles of C1CC[C@]23CCNC[C@@H]2CCN[C@@H]3C1, computed (gas phase, atoms numbered as in the SMILES, hydrogens last):

bond,length (Å)
C1-C2,1.524
C2-C3,1.528
C3-C4,1.539
C4-C5,1.550
C5-C6,1.530
C6-N7,1.457
N7-C8,1.466
C8-C9,1.528
C9-C10,1.522
C10-C11,1.518
C11-N12,1.455
N12-C13,1.461
C13-C14,1.525
C14-C1,1.525
C9-C4,1.540
C13-C4,1.543

angle,value (degrees)
C2-C1-C14,110.4
C1-C2-C3,111.7
C2-C3-C4,113.0
C3-C4-C5,110.9
C3-C4-C9,111.7
C3-C4-C13,109.4
C5-C4-C9,106.9
C5-C4-C13,109.9
C9-C4-C13,108.0
C4-C5-C6,112.5
C5-C6-N7,108.9
C6-N7-C8,111.7
N7-C8-C9,110.8
C8-C9-C10,111.5